# Heats of reaction, computed (isolated molecules, 298.15 K, ±3 kJ/mol)

reaction: type | reaction enthalpy (kJ/mol) | ΔG (kJ/mol) | log10 K
CC(=O)Nc1ccnc(CN)c1 + O[N+](=O)[O-] ⇌ CC(=O)Nc1ccnc(CN)c1[N+](=O)[O-] + O: nitration of the aromatic ring with nitric acid | -112 | -102 | 17.9
CC(=O)Nc1ccnc(CN)c1 + C ⇌ CC + NCc1cc(NC=O)ccn1: exchange of groups with methane | 38 | 38 | -6.6
CC(=O)Nc1ccnc(CN)c1 + ClCl ⇌ CC(=O)Nc1cc(Cl)nc(CN)c1 + Cl: chlorination of the aromatic ring | -129 | -126 | 22.2
CC(=O)Nc1ccnc(CN)c1 + O ⇌ CC(=O)O + NCc1cc(N)ccn1: hydrolysis of the C(=O)-N bond | 0 | -5 | 0.9
CC(=O)Nc1ccnc(Cl)c1 + ClCl ⇌ CC(=O)Nc1cc(Cl)ncc1Cl + Cl: chlorination of the aromatic ring | -121 | -119 | 20.8
CC(=O)Nc1ccnc(Cl)c1 + C ⇌ CC + O=CNc1ccnc(Cl)c1: exchange of groups with methane | 38 | 38 | -6.6
CC(=O)Nc1ccnc(Cl)c1 + O[N+](=O)[O-] ⇌ CC(=O)Nc1ccnc(Cl)c1[N+](=O)[O-] + O: nitration of the aromatic ring with nitric acid | -94 | -87 | 15.2
CC(=O)Nc1ccnc(Cl)c1 + O ⇌ CC(=O)O + Nc1ccnc(Cl)c1: hydrolysis of the C(=O)-N bond | -2 | -7 | 1.2
CC(=O)Nc1ccnc(F)c1 + O[N+](=O)[O-] ⇌ CC(=O)Nc1cc(F)nc([N+](=O)[O-])c1 + O: nitration of the aromatic ring with nitric acid | -115 | -109 | 19.1
CC(=O)Nc1ccnc(F)c1 + C ⇌ CC + O=CNc1ccnc(F)c1: exchange of groups with methane | 38 | 38 | -6.6
CC(=O)Nc1ccnc(F)c1 + ClCl ⇌ CC(=O)Nc1ccnc(F)c1Cl + Cl: chlorination of the aromatic ring | -114 | -111 | 19.5
CC(=O)Nc1ccnc(F)c1 + O[N+](=O)[O-] ⇌ CC(=O)Nc1cc(F)ncc1[N+](=O)[O-] + O: nitration of the aromatic ring with nitric acid | -120 | -112 | 19.6
CC(=O)Nc1ccnc(N(C)C)c1 + ClCl ⇌ CC(=O)Nc1cc(N(C)C)ncc1Cl + Cl: chlorination of the aromatic ring | -124 | -122 | 21.4
CC(=O)Nc1ccnc(N(C)C)c1 + ClCl ⇌ CC(=O)Nc1ccnc(N(C)CCl)c1 + Cl: chlorination of a saturated carbon | -139 | -133 | 23.3
CC(=O)Nc1ccnc(N(C)C)c1 + ClCl ⇌ CC(=O)Nc1ccnc(N(C)C)c1Cl + Cl: chlorination of the aromatic ring | -107 | -100 | 17.6
CC(=O)Nc1ccnc(N(C)C)c1 + O[N+](=O)[O-] ⇌ CC(=O)Nc1ccnc(N(C)C)c1[N+](=O)[O-] + O: nitration of the aromatic ring with nitric acid | -104 | -92 | 16.1
CC(=O)Nc1ccnc(N)c1 + ClCl ⇌ CC(=O)Nc1cc(N)ncc1Cl + Cl: chlorination of the aromatic ring | -123 | -121 | 21.2
CC(=O)Nc1ccnc(N)c1 + ClCl ⇌ CC(=O)Nc1ccnc(N)c1Cl + Cl: chlorination of the aromatic ring | -125 | -122 | 21.3
CC(=O)Nc1ccnc(N)c1 + O[N+](=O)[O-] ⇌ CC(=O)Nc1ccnc(N)c1[N+](=O)[O-] + O: nitration of the aromatic ring with nitric acid | -127 | -119 | 20.9
CC(=O)Nc1ccnc(N)c1 + O[N+](=O)[O-] ⇌ CC(=O)Nc1cc(N)nc([N+](=O)[O-])c1 + O: nitration of the aromatic ring with nitric acid | -126 | -120 | 21.0
CC(=O)Nc1ccnc(S(C)(=O)=O)c1 + O[N+](=O)[O-] ⇌ CC(=O)Nc1cc([N+](=O)[O-])nc(S(C)(=O)=O)c1 + O: nitration of the aromatic ring with nitric acid | -111 | -105 | 18.4
CC(=O)Nc1ccnc(S(C)(=O)=O)c1 + ClCl ⇌ CC(=O)Nc1ccnc(S(C)(=O)=O)c1Cl + Cl: chlorination of the aromatic ring | -106 | -102 | 17.9
CC(=O)Nc1ccnc(S(C)(=O)=O)c1 + ClCl ⇌ CC(=O)Nc1cc(S(C)(=O)=O)ncc1Cl + Cl: chlorination of the aromatic ring | -115 | -112 | 19.7
CC(=O)Nc1ccnc(S(C)(=O)=O)c1 + ClCl ⇌ CC(=O)Nc1ccnc(S(=O)(=O)CCl)c1 + Cl: chlorination of a saturated carbon | -97 | -94 | 16.5
CC(=O)Nc1ccnc(S)c1 + C ⇌ CC + O=CNc1ccnc(S)c1: exchange of groups with methane | 38 | 37 | -6.5
CC(=O)Nc1ccnc(S)c1 + ClCl ⇌ O=C(CCl)Nc1ccnc(S)c1 + Cl: chlorination of a saturated carbon | -111 | -106 | 18.5
CC(=O)Nc1ccnc(S)c1 + O[N+](=O)[O-] ⇌ CC(=O)Nc1cc(S)nc([N+](=O)[O-])c1 + O: nitration of the aromatic ring with nitric acid | -120 | -114 | 20.0
CC(=O)Nc1ccnc(S)c1 + O ⇌ CC(=O)O + Nc1ccnc(S)c1: hydrolysis of the C(=O)-N bond | -1 | -6 | 1.1
CC(=O)Nc1ccnc([N+](=O)[O-])c1 + ClCl ⇌ CC(=O)Nc1ccnc([N+](=O)[O-])c1Cl + Cl: chlorination of the aromatic ring | -101 | -99 | 17.4
CC(=O)Nc1ccnc([N+](=O)[O-])c1 + O[N+](=O)[O-] ⇌ CC(=O)Nc1cc([N+](=O)[O-])ncc1[N+](=O)[O-] + O: nitration of the aromatic ring with nitric acid | -107 | -100 | 17.5
CC(=O)Nc1ccnc([N+](=O)[O-])c1 + 3 [H][H] ⇌ CC(=O)Nc1ccnc(N)c1 + 2 O: reduction of the nitro group with hydrogen | -493 | -479 | 83.9
CC(=O)Nc1ccnc([N+](=O)[O-])c1 + ClCl ⇌ O=C(CCl)Nc1ccnc([N+](=O)[O-])c1 + Cl: chlorination of a saturated carbon | -109 | -104 | 18.2